## Calculated isomers (gas phase, 298.15 K)

### C9H18O2Si (±0.5 kcal/mol)

isomer,relative enthalpy (kcal/mol)
C=C[C@@H](O)CC(=O)C[Si](C)(C)C,0.0
C=CCC(=O)C[C@@H](O)[Si](C)(C)C,9.0
CC[C@@H](O)/C=C/C(=O)[Si](C)(C)C,11.0
C#CC[C@@H](O)[C@H](O)C[Si](C)(C)C,28.4

### C11H17NO2 (±0.2 kcal/mol)

isomer,relative enthalpy (kcal/mol)
N#C[C@@H]1CC[C@@]2(CCO)OCC[C@H]2C1,0.0
N#C[C@@H]1CC[C@]2(CCO)OCC[C@@H]2C1,4.4
N#C[C@@H]1CC[C@@]2(CCO)OCC[C@@H]2C1,4.6
N#C[C@@H]1CC[C@]2(CCO)OCC[C@H]2C1,4.7